Conformers (calculated, isolated molecules, atoms numbered as in the SMILES, hydrogens last, ±0.1 kcal/mol)

CC(C)(C)COC(=O)[C@H](O)C1CC1:

conformer: shape, relative energy (kcal/mol)
1: C1-C2-C5-O6 -62°; C2-C5-O6-C7 171°; C5-O6-C7-O8 1°; O6-C7-C9-O10 -176°; C7-C9-O10-H26 -3°; hydrogen bond O10-H···O8 2.03 Å, 0.00
2: C1-C2-C5-O6 -60°; C2-C5-O6-C7 -107°; C5-O6-C7-O8 -1°; O6-C7-C9-O10 -175°; C7-C9-O10-H26 -4°; hydrogen bond O10-H···O8 2.03 Å, 0.41
3: C1-C2-C5-O6 180°; C2-C5-O6-C7 178°; C5-O6-C7-O8 2°; O6-C7-C9-O10 -168°; C7-C9-O10-H26 -11°; hydrogen bond O10-H···O8 2.06 Å, 0.68
4: C1-C2-C5-O6 -60°; C2-C5-O6-C7 -106°; C5-O6-C7-O8 -1°; O6-C7-C9-O10 -172°; C7-C9-O10-H26 -5°; hydrogen bond O10-H···O8 2.04 Å, 1.36
5: C1-C2-C5-O6 -59°; C2-C5-O6-C7 -102°; C5-O6-C7-O8 -2°; O6-C7-C9-O10 26°; C7-C9-O10-H26 -28°, 2.26

CC(C)(C)COC(=O)[C@H](O)S:

1: C1-C2-C5-O6 178°; C2-C5-O6-C7 104°; C5-O6-C7-O8 3°; O6-C7-C9-O10 -153°; C7-C9-O10-H24 -28°; hydrogen bond O10-H···O8 2.14 Å, 0.00
2: C1-C2-C5-O6 59°; C2-C5-O6-C7 173°; C5-O6-C7-O8 3°; O6-C7-C9-O10 -154°; C7-C9-O10-H24 -27°; hydrogen bond O10-H···O8 2.14 Å, 0.20
3: C1-C2-C5-O6 -60°; C2-C5-O6-C7 -107°; C5-O6-C7-O8 3°; O6-C7-C9-O10 -151°; C7-C9-O10-H24 -30°; hydrogen bond O10-H···O8 2.17 Å, 0.68
4: C1-C2-C5-O6 -62°; C2-C5-O6-C7 177°; C5-O6-C7-O8 1°; O6-C7-C9-O10 -165°; C7-C9-O10-H24 -27°; hydrogen bond O10-H···O8 2.14 Å, 0.87
5: C1-C2-C5-O6 62°; C2-C5-O6-C7 -107°; C5-O6-C7-O8 1°; O6-C7-C9-O10 -166°; C7-C9-O10-H24 -21°; hydrogen bond O10-H···O8 2.10 Å, 1.42

CC(C)(C)COC(=O)[C@H](O)[N+](=O)[O-]:

1: C1-C2-C5-O6 178°; C2-C5-O6-C7 105°; C5-O6-C7-O8 6°; O6-C7-C9-O10 -169°; C7-C9-O10-H26 -25°; hydrogen bond O10-H···O8 2.13 Å, 0.00
2: C1-C2-C5-O6 -179°; C2-C5-O6-C7 173°; C5-O6-C7-O8 3°; O6-C7-C9-O10 -173°; C7-C9-O10-H26 -23°; hydrogen bond O10-H···O8 2.13 Å, 0.20
3: C1-C2-C5-O6 -60°; C2-C5-O6-C7 -105°; C5-O6-C7-O8 2°; O6-C7-C9-O10 -171°; C7-C9-O10-H26 -25°; hydrogen bond O10-H···O8 2.12 Å, 0.99

CC(C)(C)COC(=O)[C@H](O)c1ccccc1:

1: C1-C2-C5-O6 179°; C2-C5-O6-C7 169°; C5-O6-C7-O8 3°; O6-C7-C9-O10 -176°; C7-C9-O10-H29 0°; hydrogen bond O10-H···O8 2.02 Å, 0.00
2: C1-C2-C5-O6 180°; C2-C5-O6-C7 164°; C5-O6-C7-O8 4°; O6-C7-C9-O10 -175°; C7-C9-O10-H29 -1°; hydrogen bond O10-H···O8 2.02 Å, 0.01
3: C1-C2-C5-O6 180°; C2-C5-O6-C7 173°; C5-O6-C7-O8 3°; O6-C7-C9-O10 -173°; C7-C9-O10-H29 -3°; hydrogen bond O10-H···O8 2.02 Å, 0.03
4: C1-C2-C5-O6 178°; C2-C5-O6-C7 175°; C5-O6-C7-O8 1°; O6-C7-C9-O10 -174°; C7-C9-O10-H29 -3°; hydrogen bond O10-H···O8 2.02 Å, 0.04
5: C1-C2-C5-O6 -179°; C2-C5-O6-C7 -108°; C5-O6-C7-O8 1°; O6-C7-C9-O10 -172°; C7-C9-O10-H29 -4°; hydrogen bond O10-H···O8 2.02 Å, 0.86

CC(C)[C@H](O)C(=O)OCBr:

1: C1-C2-C4-O5 -60°; C2-C4-O5-H19 -115°; C2-C4-C6-O7 115°; C4-C6-O8-C9 175°; C6-O8-C9-Br10 -85°; hydrogen bond O5-H···O7 2.08 Å, 0.00
2: C1-C2-C4-O5 64°; C2-C4-O5-H19 -125°; C2-C4-C6-O7 121°; C4-C6-O8-C9 -178°; C6-O8-C9-Br10 85°; hydrogen bond O5-H···O7 2.07 Å, 0.48
3: C1-C2-C4-O5 -164°; C2-C4-O5-H19 -108°; C2-C4-C6-O7 106°; C4-C6-O8-C9 175°; C6-O8-C9-Br10 -85°; hydrogen bond O5-H···O7 2.09 Å, 0.98
4: C1-C2-C4-O5 -59°; C2-C4-O5-H19 -87°; C2-C4-C6-O7 89°; C4-C6-O8-C9 177°; C6-O8-C9-Br10 -85°; hydrogen bond O5-H···O7 2.22 Å, 1.41
5: C1-C2-C4-O5 64°; C2-C4-O5-H19 -120°; C2-C4-C6-O7 119°; C4-C6-O8-C9 179°; C6-O8-C9-Br10 177°; hydrogen bond O5-H···O7 2.06 Å, 2.32